A molecule relaxed and distorted: calculated positions (Å); atoms in the order of the SMILES, hydrogens last

## O=CCCP(=O)(O)O

Relaxed:
Positions:
O1 1.423 0.987 -1.400
C2 0.264 1.300 -1.561
C3 -0.845 1.023 -0.595
C4 -0.417 0.418 0.737
P5 0.269 -1.243 0.554
O6 -0.432 -2.009 -0.476
O7 1.825 -1.059 0.414
O8 0.197 -1.886 2.004
H9 -0.030 1.829 -2.481
H10 -1.540 0.354 -1.110
H11 -1.381 1.964 -0.446
H12 0.299 1.056 1.256
H13 -1.294 0.321 1.377
H14 2.009 -0.378 -0.256
H15 -0.346 -2.678 1.982

7126 meV higher:
Positions:
O1 1.504 0.899 -1.379
C2 0.154 1.322 -1.551
C3 -0.920 0.983 -0.642
C4 -0.442 0.404 0.679
P5 0.563 -1.390 0.507
O6 -0.535 -2.012 -0.575
O7 1.766 -0.885 0.495
O8 0.155 -1.849 1.969
H9 -0.109 1.843 -2.547
H10 -1.501 0.378 -1.108
H11 -1.241 1.893 -0.425
H12 0.411 1.048 1.271
H13 -1.349 0.278 1.419
H14 2.083 -0.373 -0.236
H15 -0.492 -2.611 2.016